Bond dissociation enthalpy by substituent, computed (isolated molecules, 298.15 K, ±2 kJ/mol)

| substituent | molecule | product | bond dissociation enthalpy (kJ/mol) |
| --- | --- | --- | --- |
| dimethylamino | CN(C)c1cnc(CO)cn1 | CN(C)c1[c]nc(CO)cn1 + [H] | 437 |
| amino | Nc1cnc(CO)cn1 | Nc1[c]nc(CO)cn1 + [H] | 444 |
| phenyl | OCc1cnc(-c2ccccc2)cn1 | OCc1cnc(-c2ccccc2)[c]n1 + [H] | 445 |
| tert-butyl | CC(C)(C)c1cnc(CO)cn1 | CC(C)(C)c1[c]nc(CO)cn1 + [H] | 449 |
| methylthio | CSc1cnc(CO)cn1 | CSc1[c]nc(CO)cn1 + [H] | 450 |
| vinyl | C=Cc1cnc(CO)cn1 | C=Cc1[c]nc(CO)cn1 + [H] | 450 |
| hydroxymethyl | OCc1cnc(CO)cn1 | OCc1[c]nc(CO)cn1 + [H] | 451 |
| cyclopropyl | OCc1cnc(C2CC2)cn1 | OCc1cnc(C2CC2)[c]n1 + [H] | 451 |
| methoxy | COc1cnc(CO)cn1 | COc1[c]nc(CO)cn1 + [H] | 451 |
| benzyl | OCc1cnc(Cc2ccccc2)cn1 | OCc1cnc(Cc2ccccc2)[c]n1 + [H] | 452 |
| ethyl | CCc1cnc(CO)cn1 | CCc1[c]nc(CO)cn1 + [H] | 452 |
| isopropyl | CC(C)c1cnc(CO)cn1 | CC(C)c1[c]nc(CO)cn1 + [H] | 452 |
| mercapto | OCc1cnc(S)cn1 | OCc1cnc(S)[c]n1 + [H] | 453 |
| aminomethyl | NCc1cnc(CO)cn1 | NCc1[c]nc(CO)cn1 + [H] | 454 |
| H | OCc1cnccn1 | OCc1cnc[c]n1 + [H] | 455 |
| acetoxy | CC(=O)Oc1cnc(CO)cn1 | CC(=O)Oc1[c]nc(CO)cn1 + [H] | 455 |
| hydroxy | OCc1cnc(O)cn1 | OCc1cnc(O)[c]n1 + [H] | 456 |
| fluoro | OCc1cnc(F)cn1 | OCc1cnc(F)[c]n1 + [H] | 456 |
| cyano | N#Cc1cnc(CO)cn1 | N#Cc1[c]nc(CO)cn1 + [H] | 457 |
| ethynyl | C#Cc1cnc(CO)cn1 | C#Cc1[c]nc(CO)cn1 + [H] | 457 |
| chloro | OCc1cnc(Cl)cn1 | OCc1cnc(Cl)[c]n1 + [H] | 458 |
| bromo | OCc1cnc(Br)cn1 | OCc1cnc(Br)[c]n1 + [H] | 458 |
| trifluoromethyl | OCc1cnc(C(F)(F)F)cn1 | OCc1cnc(C(F)(F)F)[c]n1 + [H] | 458 |
| acetamido | CC(=O)Nc1cnc(CO)cn1 | CC(=O)Nc1[c]nc(CO)cn1 + [H] | 458 |
| nitro | O=[N+]([O-])c1cnc(CO)cn1 | O=[N+]([O-])c1[c]nc(CO)cn1 + [H] | 460 |
| formyl | O=Cc1cnc(CO)cn1 | O=Cc1[c]nc(CO)cn1 + [H] | 460 |
| methoxycarbonyl | COC(=O)c1cnc(CO)cn1 | COC(=O)c1[c]nc(CO)cn1 + [H] | 461 |
| acetyl | CC(=O)c1cnc(CO)cn1 | CC(=O)c1[c]nc(CO)cn1 + [H] | 461 |
| carboxy | O=C(O)c1cnc(CO)cn1 | O=C(O)c1[c]nc(CO)cn1 + [H] | 462 |
| methylsulfonyl | CS(=O)(=O)c1cnc(CO)cn1 | CS(=O)(=O)c1[c]nc(CO)cn1 + [H] | 463 |
| carbamoyl | NC(=O)c1cnc(CO)cn1 | NC(=O)c1[c]nc(CO)cn1 + [H] | 464 |

| substituent | molecule | product | bond dissociation enthalpy (kJ/mol) |
| --- | --- | --- | --- |
| 4-nitrophenyl | COCC(CC=O)c1ccc([N+](=O)[O-])cc1 | COC[CH]c1ccc([N+](=O)[O-])cc1 + [CH2]C=O | 296 |
| 4-methoxyphenyl | COCC(CC=O)c1ccc(OC)cc1 | COC[CH]c1ccc(OC)cc1 + [CH2]C=O | 300 |
| methylthio | COCC(CC=O)SC | COC[CH]SC + [CH2]C=O | 315 |
| methoxy | COCC(CC=O)OC | CO[CH]COC + [CH2]C=O | 328 |
| trimethylsilyl | COCC(CC=O)[Si](C)(C)C | COC[CH][Si](C)(C)C + [CH2]C=O | 331 |
| allyl | C=CCC(CC=O)COC | C=CC[CH]COC + [CH2]C=O | 350 |
| H | COCCCC=O | [CH2]COC + [CH2]C=O | 353 |

| substituent | molecule | product | bond dissociation enthalpy (kJ/mol) |
| --- | --- | --- | --- |
| isopropenyl | C=C(C)CC(O)(O)C(N)=O | C=C(C)[CH]C(O)(O)C(N)=O + [H] | 381 |
| 4-chlorophenyl | NC(=O)C(O)(O)Cc1ccc(Cl)cc1 | NC(=O)C(O)(O)[CH]c1ccc(Cl)cc1 + [H] | 387 |
| methylthio | CSCC(O)(O)C(N)=O | CS[CH]C(O)(O)C(N)=O + [H] | 404 |
| methoxycarbonyl | COC(=O)CC(O)(O)C(N)=O | COC(=O)[CH]C(O)(O)C(N)=O + [H] | 413 |
| hydroxymethyl | NC(=O)C(O)(O)CCO | NC(=O)C(O)(O)[CH]CO + [H] | 414 |
| isopropyl | CC(C)CC(O)(O)C(N)=O | CC(C)[CH]C(O)(O)C(N)=O + [H] | 418 |
| nitro | NC(=O)C(O)(O)C[N+](=O)[O-] | NC(=O)C(O)(O)[CH][N+](=O)[O-] + [H] | 421 |
| H | CC(O)(O)C(N)=O | [CH2]C(O)(O)C(N)=O + [H] | 434 |